Effects of one substituent, computed (isolated molecules, 298.15 K, ±0.02 eV)

Bond dissociation enthalpy

substituent: molecule | product | bond dissociation enthalpy (eV)
formyl: O=CC1CN(F)CCO1 | O=CC1CN(F)[CH]CO1 + [H] | 4.228
carboxy: O=C(O)C1CN(F)CCO1 | O=C(O)C1CN(F)[CH]CO1 + [H] | 4.229
trifluoromethyl: FN1CCOC(C(F)(F)F)C1 | FN1[CH]COC(C(F)(F)F)C1 + [H] | 4.227
amino: NC1CN(F)CCO1 | NC1CN(F)[CH]CO1 + [H] | 4.217
carbamoyl: NC(=O)C1CN(F)CCO1 | NC(=O)C1CN(F)[CH]CO1 + [H] | 4.220
bromo: FN1CCOC(Br)C1 | FN1[CH]COC(Br)C1 + [H] | 4.130

Deprotonation enthalpy

substituent: molecule | product | deprotonation enthalpy (eV)
mercapto: NC(CS)C[N+](=O)[O-] | NC([CH-][N+](=O)[O-])CS | 15.075
cyano: N#CCC(N)C[N+](=O)[O-] | N#CCC(N)[CH-][N+](=O)[O-] | 14.796
methyl: CCC(N)C[N+](=O)[O-] | CCC(N)[CH-][N+](=O)[O-] | 15.239
chloro: NC(CCl)C[N+](=O)[O-] | NC([CH-][N+](=O)[O-])CCl | 15.014
isopropyl: CC(C)CC(N)C[N+](=O)[O-] | CC(C)CC(N)[CH-][N+](=O)[O-] | 15.226
H: CC(N)C[N+](=O)[O-] | CC(N)[CH-][N+](=O)[O-] | 15.263
acetoxy: CC(=O)OCC(N)C[N+](=O)[O-] | CC(=O)OCC(N)[CH-][N+](=O)[O-] | 15.057
aminomethyl: NCCC(N)C[N+](=O)[O-] | NCCC(N)[CH-][N+](=O)[O-] | 15.300
vinyl: C=CCC(N)C[N+](=O)[O-] | C=CCC(N)[CH-][N+](=O)[O-] | 15.239
methoxycarbonyl: COC(=O)CC(N)C[N+](=O)[O-] | COC(=O)CC(N)[CH-][N+](=O)[O-] | 15.133
acetamido: CC(=O)NCC(N)C[N+](=O)[O-] | CC(=O)NCC(N)[CH-][N+](=O)[O-] | 14.821
acetyl: CC(=O)CC(N)C[N+](=O)[O-] | CC(=O)CC(N)[CH-][N+](=O)[O-] | 15.164
carbamoyl: NC(=O)CC(N)C[N+](=O)[O-] | NC(=O)CC(N)[CH-][N+](=O)[O-] | 14.853
methylsulfonyl: CS(=O)(=O)CC(N)C[N+](=O)[O-] | CS(=O)(=O)CC(N)[CH-][N+](=O)[O-] | 14.704
cyclopropyl: NC(CC1CC1)C[N+](=O)[O-] | NC([CH-][N+](=O)[O-])CC1CC1 | 15.231
methylthio: CSCC(N)C[N+](=O)[O-] | CSCC(N)[CH-][N+](=O)[O-] | 15.094
formyl: NC(CC=O)C[N+](=O)[O-] | NC([CH-][N+](=O)[O-])CC=O | 15.063
ethynyl: C#CCC(N)C[N+](=O)[O-] | C#CCC(N)[CH-][N+](=O)[O-] | 15.119
carboxy: NC(CC(=O)O)C[N+](=O)[O-] | NC([CH-][N+](=O)[O-])CC(=O)O | 14.772
amino: NCC(N)C[N+](=O)[O-] | NCC(N)[CH-][N+](=O)[O-] | 15.223